**Calculated conformers of O=C(OCBr)[C@H](O)Br (isolated molecules, atoms numbered as in the SMILES, hydrogens last, from a machine-learned potential, ±0.004 eV)**

conformer,shape,ΔE (eV)
1,O1-C2-O3-C4 1°; C2-O3-C4-Br5 -85°; O1-C2-C6-O7 21°; C2-C6-O7-H12 -29°; hydrogen bond O7-H···O1 2.19 Å,0.000
2,O1-C2-O3-C4 7°; C2-O3-C4-Br5 83°; O1-C2-C6-O7 22°; C2-C6-O7-H12 -31°; hydrogen bond O7-H···O1 2.21 Å,0.004
3,O1-C2-O3-C4 3°; C2-O3-C4-Br5 178°; O1-C2-C6-O7 22°; C2-C6-O7-H12 -31°; hydrogen bond O7-H···O1 2.20 Å,0.086
4,O1-C2-O3-C4 -2°; C2-O3-C4-Br5 175°; O1-C2-C6-O7 -146°; C2-C6-O7-H12 -45°,0.158
5,O1-C2-O3-C4 -174°; C2-O3-C4-Br5 77°; O1-C2-C6-O7 19°; C2-C6-O7-H12 -26°; hydrogen bond O7-H···O1 2.08 Å,0.225